## Computed bonds broken and formed (gas phase, 298.15 K, bond dissociation enthalpies in kcal/mol, ±0.5 kcal/mol)

CSc1cccc(CS)c1 + O → CSc1cccc(O)c1 + CS
Broken: C-C in CSc1cccc(CS)c1 96.5, O-H in O 118.6
Formed: C-O in CSc1cccc(O)c1 111.5, C-H in CS 94.8
ΔH = 215.1 - 206.3 = 8.8 kcal/mol